Bond dissociation enthalpy by substituent, calculated (isolated molecules, 298.15 K, from a machine-learned potential, ±2 kJ/mol)

substituent	molecule	product	bond dissociation enthalpy (kJ/mol)
isopropyl	CC(C)c1cnc(Cc2ccccc2)cn1	CC(C)c1cnc(Cc2ccccc2)[c]n1 + [H]	445.2
trifluoromethyl	FC(F)(F)c1cnc(Cc2ccccc2)cn1	FC(F)(F)c1cnc(Cc2ccccc2)[c]n1 + [H]	451.3
aminomethyl	NCc1cnc(Cc2ccccc2)cn1	NCc1cnc(Cc2ccccc2)[c]n1 + [H]	446.3
acetamido	CC(=O)Nc1cnc(Cc2ccccc2)cn1	CC(=O)Nc1cnc(Cc2ccccc2)[c]n1 + [H]	450.4
dimethylamino	CN(C)c1cnc(Cc2ccccc2)cn1	CN(C)c1cnc(Cc2ccccc2)[c]n1 + [H]	445.5
methylthio	CSc1cnc(Cc2ccccc2)cn1	CSc1cnc(Cc2ccccc2)[c]n1 + [H]	449.8
chloro	Clc1cnc(Cc2ccccc2)cn1	Clc1cnc(Cc2ccccc2)[c]n1 + [H]	451.7
acetoxy	CC(=O)Oc1cnc(Cc2ccccc2)cn1	CC(=O)Oc1cnc(Cc2ccccc2)[c]n1 + [H]	451.5
ethynyl	C#Cc1cnc(Cc2ccccc2)cn1	C#Cc1cnc(Cc2ccccc2)[c]n1 + [H]	447.6
hydroxy	Oc1cnc(Cc2ccccc2)cn1	Oc1cnc(Cc2ccccc2)[c]n1 + [H]	453.2
formyl	O=Cc1cnc(Cc2ccccc2)cn1	O=Cc1cnc(Cc2ccccc2)[c]n1 + [H]	450.6
cyano	N#Cc1cnc(Cc2ccccc2)cn1	N#Cc1cnc(Cc2ccccc2)[c]n1 + [H]	451.1
bromo	Brc1cnc(Cc2ccccc2)cn1	Brc1cnc(Cc2ccccc2)[c]n1 + [H]	451.7
vinyl	C=Cc1cnc(Cc2ccccc2)cn1	C=Cc1cnc(Cc2ccccc2)[c]n1 + [H]	445.0
acetyl	CC(=O)c1cnc(Cc2ccccc2)cn1	CC(=O)c1cnc(Cc2ccccc2)[c]n1 + [H]	448.9
methoxycarbonyl	COC(=O)c1cnc(Cc2ccccc2)cn1	COC(=O)c1cnc(Cc2ccccc2)[c]n1 + [H]	448.0
cyclopropyl	c1ccc(Cc2cnc(C3CC3)cn2)cc1	[c]1nc(C2CC2)cnc1Cc1ccccc1 + [H]	445.9
nitro	O=[N+]([O-])c1cnc(Cc2ccccc2)cn1	O=[N+]([O-])c1cnc(Cc2ccccc2)[c]n1 + [H]	454.0
methyl	Cc1cnc(Cc2ccccc2)cn1	Cc1cnc(Cc2ccccc2)[c]n1 + [H]	445.9
tert-butyl	CC(C)(C)c1cnc(Cc2ccccc2)cn1	CC(C)(C)c1cnc(Cc2ccccc2)[c]n1 + [H]	444.1

substituent	molecule	product	bond dissociation enthalpy (kJ/mol)
vinyl	C=CC1CCN(S(C)(=O)=O)CC1	C=CC1[CH]CN(S(C)(=O)=O)CC1 + [H]	423.4
acetoxy	CC(=O)OC1CCN(S(C)(=O)=O)CC1	CC(=O)OC1[CH]CN(S(C)(=O)=O)CC1 + [H]	425.3
dimethylamino	CN(C)C1CCN(S(C)(=O)=O)CC1	CN(C)C1[CH]CN(S(C)(=O)=O)CC1 + [H]	420.7
methylthio	CSC1CCN(S(C)(=O)=O)CC1	CSC1[CH]CN(S(C)(=O)=O)CC1 + [H]	417.8
chloro	CS(=O)(=O)N1CCC(Cl)CC1	CS(=O)(=O)N1C[CH]C(Cl)CC1 + [H]	418.3
hydroxy	CS(=O)(=O)N1CCC(O)CC1	CS(=O)(=O)N1C[CH]C(O)CC1 + [H]	424.7
ethyl	CCC1CCN(S(C)(=O)=O)CC1	CCC1[CH]CN(S(C)(=O)=O)CC1 + [H]	422.7
acetamido	CC(=O)NC1CCN(S(C)(=O)=O)CC1	CC(=O)NC1[CH]CN(S(C)(=O)=O)CC1 + [H]	426.7
H	CS(=O)(=O)N1CCCCC1	CS(=O)(=O)N1C[CH]CCC1 + [H]	421.7
carbamoyl	CS(=O)(=O)N1CCC(C(N)=O)CC1	CS(=O)(=O)N1C[CH]C(C(N)=O)CC1 + [H]	419.0
methoxy	COC1CCN(S(C)(=O)=O)CC1	COC1[CH]CN(S(C)(=O)=O)CC1 + [H]	424.4
hydroxymethyl	CS(=O)(=O)N1CCC(CO)CC1	CS(=O)(=O)N1C[CH]C(CO)CC1 + [H]	422.6
phenyl	CS(=O)(=O)N1CCC(c2ccccc2)CC1	CS(=O)(=O)N1C[CH]C(c2ccccc2)CC1 + [H]	421.4
isopropyl	CC(C)C1CCN(S(C)(=O)=O)CC1	CC(C)C1[CH]CN(S(C)(=O)=O)CC1 + [H]	421.1
mercapto	CS(=O)(=O)N1CCC(S)CC1	CS(=O)(=O)N1C[CH]C(S)CC1 + [H]	425.1
carboxy	CS(=O)(=O)N1CCC(C(=O)O)CC1	CS(=O)(=O)N1C[CH]C(C(=O)O)CC1 + [H]	424.8
cyano	CS(=O)(=O)N1CCC(C#N)CC1	CS(=O)(=O)N1C[CH]C(C#N)CC1 + [H]	424.8
methylsulfonyl	CS(=O)(=O)C1CCN(S(C)(=O)=O)CC1	CS(=O)(=O)C1[CH]CN(S(C)(=O)=O)CC1 + [H]	414.2
amino	CS(=O)(=O)N1CCC(N)CC1	CS(=O)(=O)N1C[CH]C(N)CC1 + [H]	424.0
formyl	CS(=O)(=O)N1CCC(C=O)CC1	CS(=O)(=O)N1C[CH]C(C=O)CC1 + [H]	420.7

substituent	molecule	product	bond dissociation enthalpy (kJ/mol)
isopropyl	CCc1ccc(C(C)C)cn1	CCc1[c]cc(C(C)C)cn1 + [H]	470.1
hydroxy	CCc1ccc(O)cn1	CCc1[c]cc(O)cn1 + [H]	470.6
benzyl	CCc1ccc(Cc2ccccc2)cn1	CCc1[c]cc(Cc2ccccc2)cn1 + [H]	470.5
methyl	CCc1ccc(C)cn1	CCc1[c]cc(C)cn1 + [H]	470.3
vinyl	C=Cc1ccc(CC)nc1	C=Cc1c[c]c(CC)nc1 + [H]	469.2
dimethylamino	CCc1ccc(N(C)C)cn1	CCc1[c]cc(N(C)C)cn1 + [H]	468.7
hydroxymethyl	CCc1ccc(CO)cn1	CCc1[c]cc(CO)cn1 + [H]	471.0
acetamido	CCc1ccc(NC(C)=O)cn1	CCc1[c]cc(NC(C)=O)cn1 + [H]	471.0
acetoxy	CCc1ccc(OC(C)=O)cn1	CCc1[c]cc(OC(C)=O)cn1 + [H]	471.1
chloro	CCc1ccc(Cl)cn1	CCc1[c]cc(Cl)cn1 + [H]	471.5
trifluoromethyl	CCc1ccc(C(F)(F)F)cn1	CCc1[c]cc(C(F)(F)F)cn1 + [H]	474.3
methoxycarbonyl	CCc1ccc(C(=O)OC)cn1	CCc1[c]cc(C(=O)OC)cn1 + [H]	473.0
cyclopropyl	CCc1ccc(C2CC2)cn1	CCc1[c]cc(C2CC2)cn1 + [H]	468.7
methoxy	CCc1ccc(OC)cn1	CCc1[c]cc(OC)cn1 + [H]	469.2
ethynyl	C#Cc1ccc(CC)nc1	C#Cc1c[c]c(CC)nc1 + [H]	472.1
bromo	CCc1ccc(Br)cn1	CCc1[c]cc(Br)cn1 + [H]	471.2
amino	CCc1ccc(N)cn1	CCc1[c]cc(N)cn1 + [H]	470.0
ethyl	CCc1ccc(CC)nc1	CCc1c[c]c(CC)nc1 + [H]	470.4
methylsulfonyl	CCc1ccc(S(C)(=O)=O)cn1	CCc1[c]cc(S(C)(=O)=O)cn1 + [H]	473.9
nitro	CCc1ccc([N+](=O)[O-])cn1	CCc1[c]cc([N+](=O)[O-])cn1 + [H]	474.5